Computed isomers of CH3BN4O2 (gas phase, 298.15 K, from a machine-learned potential, ±0.4 kcal/mol)

| isomer | ΔH relative to the lowest isomer listed (kcal/mol) |
| --- | --- |
| OB(O)c1nn[nH]n1 | 20.2 |
| OB(O)n1ncnn1 | 1.0 |
| OB(O)n1cnnn1 | 0.0 |